Geometry (computed, isolated molecules, Å, at the energy minimum)

O=CCC(CF)CC=O, C6H9FO2:

18
O=CCC(CF)CC=O C6H9FO2
C 0.4698 0.7677 1.1968
F -0.0998 2.0815 -1.2741
C 0.4743 -0.7444 -0.8131
H 1.3495 1.2785 0.7942
H -1.6505 0.8221 -1.5221
H 1.1174 -1.3974 -0.2181
H -1.1558 -0.4611 0.5347
H -1.6906 1.8509 -0.0701
C -1.0581 1.2366 -0.7107
O -1.5334 -1.6878 -1.7368
C -0.3693 0.1500 0.0865
C -0.3268 -1.6418 -1.7127
H 0.2676 -2.2941 -2.3762
H -0.0934 1.5452 1.7245
O 0.6652 -1.3826 2.2519
H 1.5570 0.2292 3.0449
C 0.9352 -0.2055 2.2422
H 1.1417 -0.1470 -1.4419

Rotational constants (GHz): 1.820, 1.267, 0.846

O=CC[C@@H](CF)COc1ccccc1, C11H13FO2:

27
O=CC[C@@H](CF)COc1ccccc1 C11H13FO2
O -1.8244 -3.7599 1.7229
C 1.1314 -2.9360 0.8784
O -0.3537 0.4060 0.3057
H -2.8305 -3.7341 -0.0116
H -1.9863 2.3152 0.4398
H 0.7255 -3.8650 1.2707
C -0.0446 1.6520 -0.1510
H 0.5521 5.2775 -1.3589
H 1.5227 -0.2910 0.8115
H 0.9672 -0.7229 -0.8178
C -1.9874 -3.3593 0.5949
C 0.6515 -0.5894 0.2201
C 1.3785 3.3084 -1.1552
H 2.3278 3.5718 -1.5999
H -1.6165 4.6422 -0.3307
H -0.2973 -1.6809 1.7820
H 1.9546 -2.6006 1.5090
H -1.7527 -1.4965 -0.3464
F 1.6622 -3.2025 -0.3841
C 0.0593 -1.8743 0.7677
C -0.8329 3.9067 -0.4448
C -1.1135 -2.3428 -0.0806
C 1.1761 1.9977 -0.7222
H 1.9646 1.2707 -0.8385
H -0.7687 -2.7682 -1.0277
C 0.3850 4.2654 -1.0210
C -1.0501 2.6098 -0.0121

Rotational constants (GHz): 1.491, 0.297, 0.258

O=CC[C@@H](CF)Cc1ccc(Cl)cc1, C11H12ClFO:

26
O=CC[C@@H](CF)Cc1ccc(Cl)cc1 C11H12ClFO
C 1.2893 1.3360 0.0929
H 0.3689 0.6866 -3.1680
C 0.9512 1.1775 -2.3808
H -1.3176 1.1352 -0.8485
C -0.7841 -1.8996 0.5608
H 2.5654 1.7267 -3.7914
H -1.7187 1.2039 1.5129
C 2.3797 1.1821 -2.8488
H 2.3368 1.5763 -0.0725
Cl -1.7484 -2.7256 4.3408
H 1.1736 0.8338 1.0519
H -1.1118 -0.4026 -1.6725
H -2.1165 -0.0003 3.6423
H -0.8006 -3.6410 1.8297
O 3.2889 0.6311 -2.2760
H 1.2881 -0.4427 -1.0246
H 0.5976 2.2124 -2.3591
C -1.7430 -0.5249 2.7756
F 0.5859 2.5409 0.1696
H -0.4144 -2.4428 -0.2999
C -1.0414 -0.5325 0.4542
C -0.7616 0.1970 -0.8299
C -1.4770 -1.8843 2.8517
C -0.9982 -2.5824 1.7510
C 0.7297 0.4974 -1.0370
C -1.5218 0.1416 1.5755

Rotational constants (GHz): 1.483, 0.241, 0.230

O=CC[C@@H](CF)Cc1ccc(F)cc1, C11H12F2O:

26
O=CC[C@@H](CF)Cc1ccc(F)cc1 C11H12F2O
H 0.2652 1.3509 1.2193
H -0.0185 -1.1585 1.1931
C 2.6961 -0.1451 -1.6554
F 2.9938 -0.1669 -3.9848
C 0.5720 0.5967 -0.7466
H -0.9700 0.3302 4.4734
H -0.8932 1.1817 -2.1980
C -0.8563 -0.4708 1.0457
C -0.3076 0.8340 0.4495
O 0.6740 -0.0214 3.3816
H 2.2416 -0.0488 0.4352
C 0.1116 0.8100 -2.0443
H -2.2135 0.6173 2.3488
H -2.1045 -1.0785 2.7218
H -2.1776 -2.0936 0.5055
H -1.1483 1.4740 0.1764
C -1.8168 -1.1495 0.0972
C 1.8713 0.1169 -0.5688
C 2.2008 0.0810 -2.9276
H 0.5772 0.7201 -4.1571
H 3.7041 -0.5111 -1.5297
H -1.3576 -1.3248 -0.8745
C -0.5255 0.0569 3.5003
C 0.9223 0.5552 -3.1473
F -2.9316 -0.3377 -0.1102
C -1.5090 -0.2179 2.3968

Rotational constants (GHz): 1.210, 0.355, 0.292

O=CC[C@@H](CF)Cc1ccco1, C9H11FO2:

23
O=CC[C@@H](CF)Cc1ccco1 C9H11FO2
C 1.8264 -1.6318 -1.0680
H -0.9409 2.6764 -0.5819
H 1.9836 -1.3327 -2.0892
C 2.0465 -2.9248 -0.4889
H -0.8289 0.2022 1.2024
H 2.4117 -3.8105 -0.9766
F -1.1600 0.6308 -2.0439
C 1.6974 -2.8137 0.8138
H -2.4761 0.1075 -0.6126
H 1.6917 -3.5013 1.6386
C 1.3641 -0.8362 -0.0711
H -1.1311 -1.0245 -0.9059
O -3.0625 1.5543 1.4100
O 1.2763 -1.5487 1.0904
C -1.4104 0.0237 -0.8105
H -2.6453 3.4792 1.0352
C -0.5938 0.7101 0.2641
H -0.2608 2.7148 1.0222
C -0.9768 2.1776 0.3910
H 1.4622 1.1021 0.7689
C -2.3348 2.4202 0.9874
H 1.1515 1.0504 -0.9629
C 0.9102 0.5749 -0.0122

Rotational constants (GHz): 1.867, 0.497, 0.452

O=CC[C@@H](CO)C1CCC1, C8H14O2:

24
O=CC[C@@H](CO)C1CCC1 C8H14O2
H 0.4007 -2.0041 1.2695
C -0.1368 0.6251 -1.9402
H -1.9638 -1.0620 0.9942
H -0.0744 -1.3610 -1.0598
C 0.2729 -0.3527 -0.8139
H 2.2185 0.6274 -0.7205
C -0.0913 -0.0172 0.6197
H -1.0550 0.4263 -2.4894
C 1.7404 -0.1825 -1.2735
H -0.1576 1.6498 -1.5658
O -1.4278 1.5018 2.6609
C 0.6192 -0.9761 1.5676
H 1.1026 -0.5099 -3.3393
C 1.2072 0.3131 -2.6343
O 0.2014 -0.8665 2.9153
H -3.2096 0.8013 2.0774
H 0.1079 0.0685 3.1216
H 0.2592 0.9996 0.8281
C -2.1141 0.8124 1.9423
H 1.7312 1.1324 -3.1199
H 1.7007 -0.8312 1.4825
H 2.3902 -1.0546 -1.2605
H -2.1200 0.3038 -0.0816
C -1.6016 -0.0436 0.8197

Rotational constants (GHz): 2.294, 0.788, 0.652